Conformers, computed (isolated molecules, atoms numbered as in the SMILES, hydrogens last, machine-learned potential, ±0.004 eV)

CC(=O)O[C@@H]1C[C@@H]1/C=C/Cc1ccccc1

| conformer | shape | relative energy (eV) |
| --- | --- | --- |
| 1 | C1-C2-O4-C5 -178°; C2-O4-C5-C6 150°; C6-C7-C8-C9 -13°; C8-C9-C10-C11 111°; C9-C10-C11-C12 83° | 0.000 |
| 2 | C1-C2-O4-C5 -176°; C2-O4-C5-C6 161°; C6-C7-C8-C9 -139°; C8-C9-C10-C11 -112°; C9-C10-C11-C12 -81° | 0.042 |
| 3 | C1-C2-O4-C5 177°; C2-O4-C5-C6 -94°; C6-C7-C8-C9 146°; C8-C9-C10-C11 -1°; C9-C10-C11-C12 -86° | 0.072 |
| 4 | C1-C2-O4-C5 179°; C2-O4-C5-C6 -92°; C6-C7-C8-C9 144°; C8-C9-C10-C11 120°; C9-C10-C11-C12 102° | 0.093 |

CC(=O)O[C@@H]1C[C@H]1/C=C\Cc1ccccc1

| conformer | shape | relative energy (eV) |
| --- | --- | --- |
| 1 | C1-C2-O4-C5 -174°; C2-O4-C5-C6 170°; C6-C7-C8-C9 153°; C8-C9-C10-C11 60°; C9-C10-C11-C12 -150° | 0.000 |
| 2 | C1-C2-O4-C5 179°; C2-O4-C5-C6 156°; C6-C7-C8-C9 -152°; C8-C9-C10-C11 111°; C9-C10-C11-C12 129° | 0.010 |
| 3 | C1-C2-O4-C5 179°; C2-O4-C5-C6 148°; C6-C7-C8-C9 -172°; C8-C9-C10-C11 112°; C9-C10-C11-C12 -48° | 0.012 |
| 4 | C1-C2-O4-C5 179°; C2-O4-C5-C6 -91°; C6-C7-C8-C9 135°; C8-C9-C10-C11 119°; C9-C10-C11-C12 123° | 0.065 |